Calculated positions (pm) and forces (nN, ±0.014), a distorted molecule. Atoms in the order of the SMILES, hydrogens last

# COc1ccc(-c2ccc(OC(C)=O)[nH]2)cc1

Energy above the relaxed shape: 74 zJ

atom x y z Fx Fy Fz
C1 285.1 -0.3 477.3 0.844 0.761 -2.125
O2 284.3 -107.9 381.7 0.961 1.054 2.373
C3 204.5 -93.1 275.3 0.190 -2.773 -1.251
C4 123.2 12.5 249.9 -1.279 3.104 0.720
C5 41.7 15.0 136.3 0.624 -2.024 -0.046
C6 37.7 -92.7 46.9 2.036 -0.180 1.198
C7 -41.4 -94.3 -71.9 -1.692 -0.994 -1.159
C8 -92.4 -200.0 -146.3 -0.385 0.883 -0.521
C9 -169.9 -147.4 -253.0 1.397 4.267 1.113
C10 -159.4 -5.4 -240.7 -0.896 -4.968 -0.216
O11 -217.2 86.0 -324.2 -0.378 -0.940 0.120
C12 -205.4 217.5 -305.8 0.960 0.638 -0.280
C13 -282.2 288.5 -414.2 2.177 2.262 0.489
O14 -136.3 267.2 -219.4 -0.775 0.140 -0.443
N15 -89.6 19.4 -128.8 1.900 6.092 0.944
C16 123.9 -202.3 72.3 0.518 0.443 1.930
C17 204.1 -203.7 186.9 -0.419 0.258 -0.703
H18 188.3 15.8 520.6 -0.914 -0.062 0.265
H19 319.3 94.3 429.5 -0.434 -0.963 0.332
H20 355.6 -24.4 554.2 0.480 -0.661 0.406
H21 118.0 97.5 321.1 0.071 -1.068 -1.126
H22 -23.6 96.5 122.7 -0.986 1.391 -0.256
H23 -79.9 -303.4 -125.2 0.180 -0.728 0.249
H24 -222.9 -195.0 -329.9 -0.743 -1.061 -1.072
H25 -385.3 264.3 -406.4 -1.421 -0.166 0.106
H26 -246.6 254.9 -512.5 -0.085 0.245 0.554
H27 -264.5 398.9 -400.4 -0.530 -1.918 -0.492
H28 -60.5 120.0 -106.6 -0.937 -3.542 -0.584
H29 127.3 -287.2 5.9 -0.105 0.048 -0.208
H30 268.5 -288.4 211.7 -0.357 0.460 -0.316

Bond to hydrogen, length, relaxed length, force on H away from its neighbour:
C1–H18 107.3 109.1 0.923
C1–H19 111.4 109.2 -1.094
C1–H20 107.1 108.5 0.756
C4–H21 111.0 107.9 -1.543
C5–H22 105.3 108.2 1.721
C8–H23 106.3 107.6 0.779
C9–H24 104.8 107.5 1.644
C13–H25 106.2 108.8 1.425
C13–H26 109.8 108.7 -0.598
C13–H27 112.7 108.3 -2.023
N15–H28 107.1 100.4 -3.704
C16–H29 107.8 108.2 0.087
C17–H30 109.3 108.1 -0.639